Enthalpies of homolysis, computed (gas phase, 298.15 K, some bonds left out, machine-learned potential, ±2 kJ/mol)

C=C(C)C=CCl

bond: radicals formed; enthalpy of homolysis (kJ/mol)
C-C: C=[C]C + [CH]=CCl; 478.9
C-H: [CH]=C(C)C=CCl + [H]; 472.3
C-H: C=C(C)C=[C]Cl + [H]; 455.6
C-H: C=C(C)[C]=CCl + [H]; 436.1
C-Cl: [CH]=CC(=C)C + [Cl]; 397.9
C-C: C=[C]C=CCl + [CH3]; 383.1
C-H: [CH2]C(=C)C=CCl + [H]; 381.1

C#CCC=Cc1cccc(O)c1

C-H: [C]#CCC=Cc1cccc(O)c1 + [H]; 558.1
C-C: [CH]=CCC#C + Oc1c[c]ccc1; 491.3
C-H: C#CCC=Cc1[c]c(O)ccc1 + [H]; 475.9
C-H: C#CCC=Cc1cc[c]c(O)c1 + [H]; 475.1
C-H: C#CCC=Cc1[c]ccc(O)c1 + [H]; 472.8
C-H: C#CCC=Cc1c[c]cc(O)c1 + [H]; 471.4
C-O: C#CCC=Cc1c[c]ccc1 + [OH]; 466.0
C-H: C#CC[C]=Cc1cccc(O)c1 + [H]; 458.0
C-C: [C]#C + [CH2]C=Cc1cccc(O)c1; 441.8
C-H: C#CCC=[C]c1cccc(O)c1 + [H]; 438.1
C-C: C#C[CH2] + [CH]=Cc1cccc(O)c1; 374.5
O-H: C#CCC=Cc1cccc([O])c1 + [H]; 366.3
C-H: C#C[CH]C=Cc1cccc(O)c1 + [H]; 314.8

COC(=O)c1cccc(OCC(=O)O)c1

C-H: COC(=O)c1[c]ccc(OCC(=O)O)c1 + [H]; 480.0
C-H: COC(=O)c1[c]c(OCC(=O)O)ccc1 + [H]; 475.0
C-H: COC(=O)c1cc[c]c(OCC(=O)O)c1 + [H]; 473.3
C-H: COC(=O)c1c[c]cc(OCC(=O)O)c1 + [H]; 473.0
O-H: COC(=O)c1cccc(OCC([O])=O)c1 + [H]; 464.8
C-O: COC(=O)c1cccc(OC[C]=O)c1 + [OH]; 454.7
C-C: CO[C]=O + O=C(O)COc1c[c]ccc1; 452.9
C-O: COC(=O)c1c[c]ccc1 + [O]CC(=O)O; 427.9
C-O: C[O] + O=[C]c1cccc(OCC(=O)O)c1; 421.2
C-H: [CH2]OC(=O)c1cccc(OCC(=O)O)c1 + [H]; 415.0
C-H: COC(=O)c1cccc(O[CH]C(=O)O)c1 + [H]; 375.1
C-O: [CH3] + [O]C(=O)c1cccc(OCC(=O)O)c1; 367.3
C-C: [CH2]Oc1cccc(C(=O)OC)c1 + O=[C]O; 366.1
C-O: COC(=O)c1cccc([O])c1 + [CH2]C(=O)O; 254.5

N=CC[SiH3]

C-H: N=[C]C[SiH3] + [H]; 398.4
Si-H: N=CC[SiH2] + [H]; 388.2
N-H: [N]=CC[SiH3] + [H]; 378.7
C-H: N=C[CH][SiH3] + [H]; 375.0
C-C: [CH]=N + [CH2][SiH3]; 367.3
C-Si: [CH2]C=N + [SiH3]; 322.0

C#CCC=CCC=O

C-H: [C]#CCC=CCC=O + [H]; 558.8
C-C: [C]#C + [CH2]C=CCC=O; 460.3
C-H: C#CC[C]=CCC=O + [H]; 459.8
C-H: C#CCC=[C]CC=O + [H]; 459.0
C-C: [CH]=CCC#C + [CH2]C=O; 394.6
C-C: C#C[CH2] + [CH]=CCC=O; 375.1
C-H: C#CCC=CC[C]=O + [H]; 372.2
C-H: C#CCC=C[CH]C=O + [H]; 334.9
C-H: C#C[CH]C=CCC=O + [H]; 329.6
C-C: C#CCC=C[CH2] + [CH]=O; 286.8

NC(=O)CC(O)C(O)F

C-F: NC(=O)CC(O)[CH]O + [F]; 492.0
N-H: [NH]C(=O)CC(O)C(O)F + [H]; 477.5
O-H: NC(=O)CC([O])C(O)F + [H]; 454.6
O-H: NC(=O)CC(O)C([O])F + [H]; 449.0
C-O: NC(=O)CC(O)[CH]F + [OH]; 447.3
C-N: [NH2] + O=[C]CC(O)C(O)F; 425.3
C-H: NC(=O)CC(O)[C](O)F + [H]; 416.3
C-H: NC(=O)[CH]C(O)C(O)F + [H]; 404.0
C-O: NC(=O)C[CH]C(O)F + [OH]; 403.8
C-H: NC(=O)C[C](O)C(O)F + [H]; 393.0
C-C: N[C]=O + [CH2]C(O)C(O)F; 378.5
C-C: NC(=O)C[CH]O + O[CH]F; 372.9
C-C: [CH2]C(N)=O + O[CH]C(O)F; 365.1

C=CNC(C#N)C(=O)O

C-H: [CH]=CNC(C#N)C(=O)O + [H]; 471.6
C-O: C=CNC([C]=O)C#N + [OH]; 462.8
C-H: C=[C]NC(C#N)C(=O)O + [H]; 454.3
C-N: [CH]=C + N#CC([NH])C(=O)O; 426.9
C-C: C=CN[CH]C(=O)O + [C]#N; 385.1
N-H: C=C[N]C(C#N)C(=O)O + [H]; 362.1
C-H: C=CN[C](C#N)C(=O)O + [H]; 305.7
C-C: C=CN[CH]C#N + O=[C]O; 292.9
C-N: C=C[NH] + N#C[CH]C(=O)O; 250.2

CC(CC1CC1)S(C)(=O)=O

C-H: CC(CC1[CH]C1)S(C)(=O)=O + [H]; 456.0
C-H: CC(C[C]1CC1)S(C)(=O)=O + [H]; 443.3
C-H: [CH2]S(=O)(=O)C(C)CC1CC1 + [H]; 436.9
C-H: [CH2]C(CC1CC1)S(C)(=O)=O + [H]; 420.9
C-C: [CH2]C(C)S(C)(=O)=O + [CH]1CC1; 408.7
C-H: C[C](CC1CC1)S(C)(=O)=O + [H]; 402.2
C-H: CC([CH]C1CC1)S(C)(=O)=O + [H]; 397.5
C-C: [CH3] + CS(=O)(=O)[CH]CC1CC1; 377.0
C-C: C[CH]S(C)(=O)=O + [CH2]C1CC1; 364.1
C-S: C[CH]CC1CC1 + C[S](=O)=O; 299.4
C-S: CC(CC1CC1)[S](=O)=O + [CH3]; 292.4